# Electron affinities of radicals, computed (gas phase, 298.15 K, ±2 kJ/mol)

{"radical": "[O]CCc1ccon1", "anion": "[O-]CCc1ccon1", "electron_affinity_kj_per_mol": 221.6}
{"radical": "[NH]CCC(=O)Cc1ccccc1", "anion": "[NH-]CCC(=O)Cc1ccccc1", "electron_affinity_kj_per_mol": 134.6}
{"radical": "NC[CH]C(=O)Cc1ccccc1", "anion": "NC[CH-]C(=O)Cc1ccccc1", "electron_affinity_kj_per_mol": 205.8}
{"radical": "NCCC(=O)[CH]c1ccccc1", "anion": "NCCC(=O)[CH-]c1ccccc1", "electron_affinity_kj_per_mol": 208.1}